# Computed conformers (gas phase, atoms numbered as in the SMILES, hydrogens last, machine-learned potential, ±0.004 eV)

## NC(=O)C[C@H](O)CCc1ccccc1

| conformer | shape | relative energy (eV) |
| --- | --- | --- |
| 1 | H15-N1-C2-O3 161°; N1-C2-C4-C5 140°; C2-C4-C5-O6 65°; C4-C5-O6-H20 -48°; C4-C5-C7-C8 -63°; hydrogen bond O6-H···O3 1.95 Å | 0.000 |
| 2 | H15-N1-C2-O3 -3°; N1-C2-C4-C5 141°; C2-C4-C5-O6 63°; C4-C5-O6-H20 -49°; C4-C5-C7-C8 -179°; hydrogen bond O6-H···O3 1.95 Å | 0.034 |
| 3 | H15-N1-C2-O3 -172°; N1-C2-C4-C5 -130°; C2-C4-C5-O6 -68°; C4-C5-O6-H20 47°; C4-C5-C7-C8 -88°; hydrogen bond O6-H···O3 1.98 Å | 0.035 |
| 4 | H15-N1-C2-O3 -9°; N1-C2-C4-C5 -65°; C2-C4-C5-O6 74°; C4-C5-O6-H20 -177°; C4-C5-C7-C8 -59°; hydrogen bond N1-H···O6 2.16 Å | 0.094 |

## CCCS(=O)(=O)NCC=O

| conformer | shape | relative energy (eV) |
| --- | --- | --- |
| 1 | C1-C2-C3-S4 179°; C2-C3-S4-O5 -180°; C3-S4-N7-C8 98°; S4-N7-C8-C9 144°; N7-C8-C9-O10 -4° | 0.000 |
| 2 | C1-C2-C3-S4 179°; C2-C3-S4-O5 64°; C3-S4-N7-C8 -101°; S4-N7-C8-C9 -143°; N7-C8-C9-O10 3° | 0.008 |
| 3 | C1-C2-C3-S4 -179°; C2-C3-S4-O5 -65°; C3-S4-N7-C8 112°; S4-N7-C8-C9 -78°; N7-C8-C9-O10 0° | 0.039 |
| 4 | C1-C2-C3-S4 70°; C2-C3-S4-O5 -75°; C3-S4-N7-C8 72°; S4-N7-C8-C9 -98°; N7-C8-C9-O10 -2° | 0.043 |
| 5 | C1-C2-C3-S4 73°; C2-C3-S4-O5 -71°; C3-S4-N7-C8 -70°; S4-N7-C8-C9 101°; N7-C8-C9-O10 0° | 0.045 |

## CS/C(C)=C/C(C)C

| conformer | shape | relative energy (eV) |
| --- | --- | --- |
| 1 | C1-S2-C3-C4 -49°; C3-C5-C6-C7 121° | 0.000 |
| 2 | C1-S2-C3-C4 -53°; C3-C5-C6-C7 -126° | 0.000 |
| 3 | C1-S2-C3-C4 -50°; C3-C5-C6-C7 -62° | 0.136 |

## CS/C(C)=C\C(C)C

| conformer | shape | relative energy (eV) |
| --- | --- | --- |
| 1 | C1-S2-C3-C4 -42°; C3-C5-C6-C7 113° | 0.000 |
| 2 | C1-S2-C3-C4 -40°; C3-C5-C6-C7 -64° | 0.133 |

## CP(C)[C@H]1C[C@H]1/C=C\B(O)O

| conformer | shape | relative energy (eV) |
| --- | --- | --- |
| 1 | C1-P2-C4-C5 -160°; C5-C6-C7-C8 -151°; C7-C8-B9-O10 0°; C8-B9-O10-H24 -180°; C8-B9-O11-H25 0° | 0.000 |
| 2 | C1-P2-C4-C5 102°; C5-C6-C7-C8 -180°; C7-C8-B9-O10 -22°; C8-B9-O10-H24 -2°; C8-B9-O11-H25 178° | 0.031 |
| 3 | C1-P2-C4-C5 -167°; C5-C6-C7-C8 -92°; C7-C8-B9-O10 -166°; C8-B9-O10-H24 -179°; C8-B9-O11-H25 3° | 0.086 |
| 4 | C1-P2-C4-C5 100°; C5-C6-C7-C8 -152°; C7-C8-B9-O10 179°; C8-B9-O10-H24 -180°; C8-B9-O11-H25 180° | 0.130 |

## CP(C)[C@H]1C[C@@H]1/C=C/B(O)O

| conformer | shape | relative energy (eV) |
| --- | --- | --- |
| 1 | C1-P2-C4-C5 99°; C5-C6-C7-C8 149°; C7-C8-B9-O10 1°; C8-B9-O10-H24 -180°; C8-B9-O11-H25 0° | 0.000 |
| 2 | C1-P2-C4-C5 -164°; C5-C6-C7-C8 147°; C7-C8-B9-O10 -3°; C8-B9-O10-H24 -1°; C8-B9-O11-H25 180° | 0.028 |
| 3 | C1-P2-C4-C5 99°; C5-C6-C7-C8 148°; C7-C8-B9-O10 180°; C8-B9-O10-H24 180°; C8-B9-O11-H25 180° | 0.116 |
| 4 | C1-P2-C4-C5 -163°; C5-C6-C7-C8 146°; C7-C8-B9-O10 -17°; C8-B9-O10-H24 -5°; C8-B9-O11-H25 -1° | 0.118 |
| 5 | C1-P2-C4-C5 -31°; C5-C6-C7-C8 15°; C7-C8-B9-O10 -163°; C8-B9-O10-H24 2°; C8-B9-O11-H25 4° | 0.271 |